**Electron affinities of radicals (calculated, gas phase, 298.15 K, machine-learned potential, ±2 kJ/mol)**

radical: anion; electron affinity (kJ/mol)
- CN(C)COC(=O)CC[NH]: CN(C)COC(=O)CC[NH-]; 116
- CN(C)COC(=O)[CH]CN: CN(C)COC(=O)[CH-]CN; 172
- CC(=O)NCOc1cccc([NH])c1: CC(=O)NCOc1cccc([NH-])c1; 180
- [CH2]C(=O)NCOc1cccc(N)c1: [CH2-]C(=O)NCOc1cccc(N)c1; 195
- C#Cc1ccccc1C[O]: C#Cc1ccccc1C[O-]; 213
- OB(O)[N]c1c[nH]nn1: OB(O)[N-]c1c[nH]nn1; 228
- [CH2]C(=O)NC(=O)CC(=O)c1ccc(N)cc1: [CH2-]C(=O)NC(=O)CC(=O)c1ccc(N)cc1; 241
- [CH2]S(=O)(=O)CC(=O)N(C)CO: [CH2-]S(=O)(=O)CC(=O)N(C)CO; 261
- CC(=O)NC(=O)CC(=O)c1ccc([NH])cc1: CC(=O)NC(=O)CC(=O)c1ccc([NH-])cc1; 281
- CC(=O)NC(=O)[CH]C(=O)c1ccc(N)cc1: CC(=O)NC(=O)[CH-]C(=O)c1ccc(N)cc1; 295
- CN(CO)C(=O)[CH]S(C)(=O)=O: CN(CO)C(=O)[CH-]S(C)(=O)=O; 296
- OB(O)NC1=C[N]N=N1: OB(O)Nc1c[n-]nn1; 301
- CN(C[O])C(=O)CS(C)(=O)=O: CN(C[O-])C(=O)CS(C)(=O)=O; 303
- CC(=O)[N]COc1cccc(N)c1: CC(=O)[N-]COc1cccc(N)c1; 309
- [C]#Cc1ccccc1CO: [C-]#Cc1ccccc1CO; 345
- [O]B(O)Nc1c[nH]nn1: [O-]B(O)Nc1c[nH]nn1; 345
- CC(=O)[N]C(=O)CC(=O)c1ccc(N)cc1: CC(=O)[N-]C(=O)CC(=O)c1ccc(N)cc1; 363